Computed electron affinities of radicals (isolated molecules, 298.15 K, machine-learned potential, ±1.6 kJ/mol)

radical: anion; electron affinity (kJ/mol)
- [SiH3]C[SiH2][S]: [SiH3]C[SiH2][S-]; 302.4